**Conformers of CS[C@]12CCS[C@H]1O[C@H]1NCCC[C@H]1CO2 (computed, gas phase, atoms numbered as in the SMILES, hydrogens last, ±0.004 eV)**

conformer	shape	relative energy (eV)
1	C1-S2-C3-C4 132°; O8 on C9 axial; C15 on C14 equatorial	0.000
2	C1-S2-C3-C4 -60°; O8 on C9 axial; C15 on C14 equatorial	0.014
3	C1-S2-C3-C4 68°; O8 on C9 axial; C15 on C14 equatorial	0.120
4	C1-S2-C3-C4 -62°; O8 on C9 equatorial; C15 on C14 axial	0.218